Computed reaction enthalpies from bond strengths (isolated molecules, 298.15 K, bond dissociation enthalpies in kJ/mol, ±1.8 kJ/mol):

CPO + ClCl (chlorine) → OPCCl + Cl (hydrogen chloride): ΔH -115.0 kJ/mol
  broken: C-H in CPO 409.8, Cl-Cl in ClCl (chlorine) 242.0
  formed: C-Cl in OPCCl 335.7, H-Cl in Cl (hydrogen chloride) 431.1

OCn1ncnn1 + OO (hydrogen peroxide) → OC(O)n1ncnn1 + O (water): ΔH -295.9 kJ/mol
  broken: C-H in OCn1ncnn1 383.3, O-O in OO (hydrogen peroxide) 209.5
  formed: C-O in OC(O)n1ncnn1 392.3, H-O in O (water) 496.4